Calculated enthalpies of isomers (isolated molecules, 298.15 K):

C8H13N3O7S2 (±1.3 kJ/mol)

| isomer | relative enthalpy (kJ/mol) |
| --- | --- |
| CS(=O)(=O)[C@H]1CC[C@]1(C#N)NOCS(=O)(=O)C[N+](=O)[O-] | 0 |
| CS(=O)(=O)[C@H]1CC[C@@]1(C#N)NOCS(=O)(=O)C[N+](=O)[O-] | 3 |

C10H15NO (±0.9 kJ/mol)

| isomer | relative enthalpy (kJ/mol) |
| --- | --- |
| C#C[C@H]1CCC(=O)[C@H](N(C)C)C1 | 0 |
| C#C[C@H]1CCC(=O)[C@@H](N(C)C)C1 | 6 |

C13H20ClF3N2O2S (±1.3 kJ/mol)

| isomer | relative enthalpy (kJ/mol) |
| --- | --- |
| C#C[C@H](N)[C@]1(Cl)CS[C@@](OCC)(OC(F)(F)F)C[C@H]1N(C)C | 0 |
| C#C[C@H](N)[C@]1(Cl)CS[C@](OCC)(OC(F)(F)F)C[C@@H]1N(C)C | 7 |
| C#C[C@H](N)[C@@]1(Cl)CS[C@](OCC)(OC(F)(F)F)C[C@H]1N(C)C | 19 |
| C#C[C@H](N)[C@]1(Cl)CS[C@@](OCC)(OC(F)(F)F)C[C@@H]1N(C)C | 25 |

C5H6N4O5S (±1 kJ/mol)

| isomer | relative enthalpy (kJ/mol) |
| --- | --- |
| O=S(=O)(N/C=N\O)c1oncc1/C=N/O | 0 |
| O=S(=O)(N/C=N\O)c1oncc1/C=N\O | 3 |
| O=S(=O)(N/C=N/O)c1oncc1/C=N/O | 15 |
| O=S(=O)(N/C=N/O)c1oncc1/C=N\O | 18 |

C10H18S (±0.9 kJ/mol)

| isomer | relative enthalpy (kJ/mol) |
| --- | --- |
| CC1CC[C@H]2CSC[C@@H]2CC1 | 0 |
| C[C@@H]1CC[C@H]2CSC[C@H]2CC1 | 3 |
| C[C@H]1CC[C@H]2CSC[C@H]2CC1 | 8 |

C17H25N3O2 (±4 kJ/mol)

| isomer | relative enthalpy (kJ/mol) |
| --- | --- |
| CC(C)[C@]1([C@@H](N)C(=O)Nc2ccccc2)CC[C@@H](C(N)=O)C1 | 0 |
| NC(=O)[C@H](c1cccc(CO)n1)[C@@]12CCCC[C@@H]1CCCN2 | 49 |
| CCCC(=O)c1cccc(C(=O)N[C@]2(N)NCC[C@H]2CC)c1 | 61 |
| CC(C)[C@H]1COC[C@H]2CC[C@H](NC(=O)Nc3cccnc3)[C@H]21 | 101 |
| CC(=O)[C@H]1C[C@@](C)(CN[C@H]2CCCc3cncnc32)CCO1 | 157 |
| O[C@H](NC[C@H]1CCO[C@H]2[C@@H]3CCC[C@@H]3N[C@@H]12)c1ccccn1 | 171 |
| C#CN1C[C@H](CCO)CC[C@H]1NC(=O)[C@@H]1CCC[C@@H](C#N)C1 | 284 |
| CN[C@]12CCC[C@@H]([C@H](O)c3ccc(/C=N\O)cc3)[C@H]1NCC2 | 304 |

C11H11N5O2 (±3 kJ/mol)

| isomer | relative enthalpy (kJ/mol) |
| --- | --- |
| CC(=O)Cc1nc2nc(N)cnc2nc1C(C)=O | 0 |
| Oc1ncncc1CN[C@H]1Nc2ccncc2O1 | 58 |
| O=C(N[C@H]1CCCO1)c1nccc2nncnc12 | 158 |
| OCc1cccc(/C=C\C(=N/O)c2nn[nH]n2)c1 | 354 |

C6H12BrNO (±0.8 kJ/mol)

| isomer | relative enthalpy (kJ/mol) |
| --- | --- |
| CN(C)[C@H]1CO[C@H](Br)C1 | 0 |
| CN(C)[C@H]1CO[C@@H](Br)C1 | 6 |